Reaction energies (computed, isolated molecules, 298.15 K, ±0.5 to 1 kcal/mol)

| reaction | type | heat of reaction (kcal/mol) |
| --- | --- | --- |
| O=P(O)(O)c1ccc(S)c(Cl)c1 + Cl (hydrogen chloride) ⇌ O=P(O)(O)c1ccc(S)cc1 + ClCl (chlorine) | reverse of the chlorination of the aromatic ring | 28.7 |
| O=[N+]([O-])c1cc(S)ccc1P(=O)(O)O + O (water) ⇌ O=P(O)(O)c1ccc(S)cc1 + O[N+](=O)[O-] (nitric acid) | reverse of the nitration of the aromatic ring with nitric acid | 27.2 |
| O=[N+]([O-])c1cc(P(=O)(O)O)ccc1S + O (water) ⇌ O=P(O)(O)c1ccc(S)cc1 + O[N+](=O)[O-] (nitric acid) | reverse of the nitration of the aromatic ring with nitric acid | 25.9 |
| O=P(O)(O)c1ccc(S)cc1Cl + Cl (hydrogen chloride) ⇌ O=P(O)(O)c1ccc(S)cc1 + ClCl (chlorine) | reverse of the chlorination of the aromatic ring | 27.5 |
| CP(C)C(=O)C(Br)C(Br)C(O)[SiH3] ⇌ CP(C)C(=O)C=CC(O)[SiH3] + BrBr (bromine) | reverse of the addition of bromine to the C=C bond | 23.1 |
| CP(C)C(=O)C=CC(=O)[SiH3] + [H][H] (hydrogen) ⇌ CP(C)C(=O)C=CC(O)[SiH3] | reverse of the loss of hydrogen from the alcohol | -21.3 |
| CP(C)C(O)(O)C=CC(O)[SiH3] ⇌ CP(C)C(=O)C=CC(O)[SiH3] + O (water) | reverse of the hydration of the carbonyl group | 1.5 |
| CP(C)C(=O)CC(O)C(O)[SiH3] ⇌ CP(C)C(=O)C=CC(O)[SiH3] + O (water) | reverse of the addition of water to the C=C bond | 11.7 |
| CCCCC(C)(C)O ⇌ CC(C)(O)CC1CC1 + [H][H] (hydrogen) | reverse of the opening of the three-membered ring with hydrogen | 35.1 |
| CC(C)(O)CC1CC1Cl + Cl (hydrogen chloride) ⇌ CC(C)(O)CC1CC1 + ClCl (chlorine) | reverse of the chlorination of a saturated carbon | 28.7 |
| CC(C)O (2-propanol) + CCC1CC1 (ethylcyclopropane) ⇌ CC(C)(O)CC1CC1 + C (methane) | reverse of the exchange of groups with methane | -7.1 |
| CC(C)(O)C(Cl)C1CC1 + Cl (hydrogen chloride) ⇌ CC(C)(O)CC1CC1 + ClCl (chlorine) | reverse of the chlorination of a saturated carbon | 32.0 |
| COC1CCN(Cl)CC1Cl + Cl (hydrogen chloride) ⇌ COC1CCN(Cl)CC1 + ClCl (chlorine) | reverse of the chlorination of a saturated carbon | 29.1 |
| ClCOC1CCN(Cl)CC1 + Cl (hydrogen chloride) ⇌ COC1CCN(Cl)CC1 + ClCl (chlorine) | reverse of the chlorination of a saturated carbon | 32.4 |
| COC(=O)c1cccc(NC(=O)CC(C)(O)OC)c1 ⇌ COC(=O)c1cccc(NC(=O)CC(C)=O)c1 + CO (methanol) | reverse of the addition of methanol to the carbonyl group | 9.1 |
| CC(=O)CC(=O)Nc1cccc(C(=O)O)c1 + CO (methanol) ⇌ COC(=O)c1cccc(NC(=O)CC(C)=O)c1 + O (water) | reverse of the hydrolysis of the C(=O)-O bond | -4.9 |
| COC(=O)c1cc(NC(=O)CC(C)=O)ccc1[N+](=O)[O-] + O (water) ⇌ COC(=O)c1cccc(NC(=O)CC(C)=O)c1 + O[N+](=O)[O-] (nitric acid) | reverse of the nitration of the aromatic ring with nitric acid | 24.0 |
| COC(=O)c1cccc(NC(=O)CC(C)(O)C#N)c1 ⇌ COC(=O)c1cccc(NC(=O)CC(C)=O)c1 + C#N (hydrogen cyanide) | reverse of the addition of hydrogen cyanide to the carbonyl group | 11.7 |
| C#Cc1cc(CO)nc(C(=O)O)n1 ⇌ C#Cc1cc(C=O)nc(C(=O)O)n1 + [H][H] (hydrogen) | reverse of the hydrogenation of the C=O bond | 20.5 |
| C#Cc1cc(C=O)ncn1 + O=C=O (carbon dioxide) ⇌ C#Cc1cc(C=O)nc(C(=O)O)n1 | reverse of the loss of carbon dioxide | 9.2 |
| C#Cc1cc(C=O)nc(C(=O)OC)n1 + O (water) ⇌ C#Cc1cc(C=O)nc(C(=O)O)n1 + CO (methanol) | reverse of the esterification with methanol | 3.3 |
| C=Cc1cc(C=O)nc(C(=O)O)n1 ⇌ C#Cc1cc(C=O)nc(C(=O)O)n1 + [H][H] (hydrogen) | reverse of the hydrogenation of the C#C bond to C=C | 45.8 |